Isomers of C11H6F3N3O2S, computed (gas phase, 298.15 K, machine-learned potential, ±0.3 kcal/mol):

| isomer | ΔH relative to the lowest isomer listed (kcal/mol) |
| --- | --- |
| O=C(/C(=N/O)c1cccnc1)c1csnc1C(F)(F)F | 0.0 |
| O=C(/C(=N\O)c1cccnc1)c1csnc1C(F)(F)F | 1.3 |